**Calculated bond dissociation enthalpy by substituent (isolated molecules, 298.15 K, from a machine-learned potential, ±0.03 eV)**

| substituent | molecule | product | bond dissociation enthalpy (eV) |
| --- | --- | --- | --- |
| cyclobutyl | c1cnc(C2CCC2)c(C2CCC2)c1 | [c]1ccc(C2CCC2)c(C2CCC2)n1 + [H] | 4.628 |
| 2-thienyl | c1csc(-c2ncccc2C2CCC2)c1 | [c]1ccc(C2CCC2)c(-c2cccs2)n1 + [H] | 4.656 |
| H | 3-cyclobutylpyridine, c1cncc(C2CCC2)c1 | [c]1ccc(C2CCC2)cn1 + [H] | 4.658 |
| 4-chlorophenyl | Clc1ccc(-c2ncccc2C2CCC2)cc1 | Clc1ccc(-c2n[c]ccc2C2CCC2)cc1 + [H] | 4.660 |
| 4-pyridyl | c1cnc(-c2ccncc2)c(C2CCC2)c1 | [c]1ccc(C2CCC2)c(-c2ccncc2)n1 + [H] | 4.663 |
| chloromethyl | ClCc1ncccc1C1CCC1 | ClCc1n[c]ccc1C1CCC1 + [H] | 4.681 |